# Conformers, computed (isolated molecules, atoms numbered as in the SMILES, hydrogens last, ±0.1 kcal/mol)

## O/N=C/[C@@H]1CCCc2ccc3nccnc3c2CC1

conformer: shape | relative energy (kcal/mol)
1: H20-O1-N2-C3 -179°; N2-C3-C4-C5 129° | 0.00
2: H20-O1-N2-C3 179°; N2-C3-C4-C5 3° | 0.06
3: H20-O1-N2-C3 180°; N2-C3-C4-C5 -112° | 0.10
4: H20-O1-N2-C3 180°; N2-C3-C4-C5 -120° | 0.19
5: H20-O1-N2-C3 -179°; N2-C3-C4-C5 121° | 0.29

## O/N=C\[C@@H]1CCCc2ccc3nccnc3c2CC1

1: H20-O1-N2-C3 -179°; N2-C3-C4-C5 -121° | 0.00
2: H20-O1-N2-C3 180°; N2-C3-C4-C5 54° | 0.89